Calculated conformers of C#Cc1ccc(N(/C=N/O)OC(F)F)cc1CO (gas phase, atoms numbered as in the SMILES, hydrogens last, ±0.1 kcal/mol)

conformer: shape | relative energy (kcal/mol)
- 1: C5-C6-N7-C8 -133°; C6-N7-C8-N9 162°; C8-N9-O10-H23 177°; C6-N7-O11-C12 118°; N7-O11-C12-F13 171° | 0.00
- 2: C5-C6-N7-C8 -67°; C6-N7-C8-N9 10°; C8-N9-O10-H23 178°; C6-N7-O11-C12 -108°; N7-O11-C12-F13 -75° | 0.38
- 3: C5-C6-N7-C8 -67°; C6-N7-C8-N9 11°; C8-N9-O10-H23 178°; C6-N7-O11-C12 -108°; N7-O11-C12-F13 -75° | 0.47
- 4: C5-C6-N7-C8 53°; C6-N7-C8-N9 160°; C8-N9-O10-H23 177°; C6-N7-O11-C12 119°; N7-O11-C12-F13 171° | 0.71
- 5: C5-C6-N7-C8 -50°; C6-N7-C8-N9 -162°; C8-N9-O10-H23 -177°; C6-N7-O11-C12 -118°; N7-O11-C12-F13 73° | 0.74